Distorted molecules: computed positions (Å) and forces (eV/Å, ±0.009); atoms in the order of the SMILES, hydrogens last

## COC(Cc1ccc(C)cc1)(OC)[S@](C)=O

Energy above the relaxed shape: 0.27 eV

atom x y z Fx Fy Fz
C1 -2.27 -1.85 0.73 -0.02 0.01 -0.02
O2 -1.49 -1.29 -0.31 -0.01 -0.02 0.00
C3 -0.13 -1.55 -0.25 -0.03 -0.11 -0.10
C4 0.62 -0.77 0.83 -0.01 0.00 -0.03
C5 0.41 0.72 0.75 0.00 0.01 0.01
C6 -0.71 1.33 1.31 0.03 0.01 -0.01
C7 -0.90 2.70 1.23 0.01 -0.02 0.00
C8 0.04 3.51 0.58 -0.01 0.02 0.00
C9 -0.15 5.00 0.51 0.02 -0.02 0.00
C10 1.16 2.90 0.02 0.01 -0.03 0.00
C11 1.35 1.53 0.11 -0.02 0.03 0.02
O12 0.03 -2.93 -0.14 -0.01 0.00 0.01
C13 1.33 -3.44 0.18 0.00 -0.03 -0.02
S14 0.46 -0.91 -1.92 0.07 1.05 0.36
C15 -0.30 -2.13 -2.92 2.16 -3.59 1.72
O16 1.94 -1.12 -1.92 -0.10 -0.25 -0.13
H17 -3.27 -1.43 0.61 0.02 -0.01 0.00
H18 -2.30 -2.93 0.65 0.00 0.00 0.00
H19 -1.89 -1.57 1.72 0.00 0.00 0.00
H20 1.68 -0.99 0.72 0.01 0.01 0.00
H21 0.30 -1.16 1.80 0.00 0.00 -0.03
H22 -1.45 0.72 1.82 -0.01 -0.01 0.01
H23 -1.78 3.15 1.67 -0.01 0.01 0.01
H24 0.45 5.50 1.28 0.00 0.00 0.00
H25 -1.19 5.28 0.67 -0.01 0.00 0.00
H26 0.17 5.39 -0.45 0.00 0.00 0.00
H27 1.89 3.51 -0.49 0.00 0.00 0.00
H28 2.22 1.07 -0.35 0.01 0.00 -0.01
H29 2.08 -3.02 -0.48 0.00 0.00 0.00
H30 1.58 -3.24 1.22 0.00 0.01 0.02
H31 1.26 -4.51 0.03 0.00 0.01 0.00
H32 -1.34 -2.20 -2.75 -1.27 0.31 0.04
H33 0.00 -2.01 -3.92 0.10 0.49 -1.15
H34 0.16 -3.17 -2.57 -0.92 2.10 -0.70

Bond to hydrogen, length, relaxed length, force on H away from its neighbour:
C1–H17 1.09 1.09 -0.02
C1–H18 1.08 1.08 0.00
C1–H19 1.10 1.10 0.00
C4–H20 1.09 1.09 0.01
C4–H21 1.09 1.09 -0.03
C6–H22 1.09 1.09 0.02
C7–H23 1.08 1.08 0.02
C9–H24 1.10 1.10 0.00
C9–H25 1.09 1.09 0.01
C9–H26 1.08 1.08 0.00
C10–H27 1.08 1.08 0.00
C11–H28 1.09 1.09 0.01
C13–H29 1.08 1.08 0.00
C13–H30 1.09 1.09 0.02
C13–H31 1.08 1.08 -0.01
C15–H32 1.06 1.09 1.24
C15–H33 1.05 1.08 1.18
C15–H34 1.19 1.09 -2.40

## COC(=O)C(=S)Cc1ccc([N+](=O)[O-])cc1

Energy above the relaxed shape: 0.30 eV

atom x y z Fx Fy Fz
C1 -0.15 0.78 3.83 0.01 -0.01 0.00
O2 0.02 1.55 2.63 0.00 0.01 -0.01
C3 -0.95 1.39 1.74 0.01 0.01 -0.01
O4 -1.91 0.67 1.88 -0.01 -0.01 0.00
C5 -0.76 2.23 0.49 -0.01 -0.01 0.00
S6 -0.06 3.68 0.53 0.00 0.01 0.00
C7 -1.32 1.58 -0.75 -0.14 -0.03 0.08
C8 -0.49 0.37 -1.11 1.11 1.02 -0.69
C9 -0.91 -0.91 -0.76 0.30 0.08 -0.16
C10 -0.13 -2.02 -1.06 -0.02 0.02 0.01
C11 1.07 -1.82 -1.72 -0.13 0.30 0.04
N12 1.90 -2.99 -2.05 0.07 0.00 -0.03
O13 2.96 -2.78 -2.62 -0.02 -0.01 0.01
O14 1.48 -4.09 -1.73 -0.01 0.05 0.00
C15 1.52 -0.56 -2.09 -0.28 1.71 -0.01
C16 0.75 0.61 -1.79 -2.06 -6.55 1.72
H17 -1.07 1.08 4.33 -0.01 0.00 0.01
H18 -0.20 -0.28 3.59 0.00 0.00 0.00
H19 0.72 1.00 4.43 0.00 0.00 0.00
H20 -2.35 1.28 -0.55 -0.02 0.03 0.01
H21 -1.30 2.31 -1.56 -0.01 0.00 0.01
H22 -1.85 -1.04 -0.23 0.01 0.05 -0.01
H23 -0.44 -3.02 -0.81 -0.01 -0.02 0.01
H24 2.46 -0.45 -2.60 0.07 -0.14 -0.03
H25 1.05 1.53 -2.04 1.17 3.51 -0.96

Bond to hydrogen, length, relaxed length, force on H away from its neighbour:
C1–H17 1.09 1.09 0.01
C1–H18 1.09 1.09 0.00
C1–H19 1.08 1.08 0.00
C7–H20 1.09 1.09 0.01
C7–H21 1.09 1.09 -0.01
C9–H22 1.09 1.09 -0.02
C10–H23 1.08 1.08 0.02
C15–H24 1.08 1.08 0.06
C16–H25 1.00 1.09 3.82